Deprotonation enthalpies (calculated, isolated molecules, 298.15 K, ±2 kJ/mol)

NC(=S)CS:

ion formed: atom; deprotonation enthalpy (kJ/mol)
NC(=S)C[S-]: S; 1402
[NH-]C(=S)CS: N; 1417

C#CCC(CCN)Cc1ccccc1:

[C-]#CCC(CCN)Cc1ccccc1: C; 1568
C#CCC(CC[NH-])Cc1ccccc1: N; 1621

OCCCCCCCc1ccccc1:

[O-]CCCCCCCc1ccccc1: O; 1532